**Conformers (computed, gas phase, atoms numbered as in the SMILES, hydrogens last, from a machine-learned potential, ±0.004 eV)**

**COC(=O)/C=C\[C@H](C=O)OC**

conformer: shape, relative energy (eV)
1: C1-O2-C3-O4 0°; O2-C3-C5-C6 -171°; C5-C6-C7-C8 -81°; C6-C7-C8-O9 -118°; C6-C7-O10-C11 -166°, 0.000
2: C1-O2-C3-O4 1°; O2-C3-C5-C6 171°; C5-C6-C7-C8 -132°; C6-C7-C8-O9 25°; C6-C7-O10-C11 -77°, 0.047
3: C1-O2-C3-O4 0°; O2-C3-C5-C6 8°; C5-C6-C7-C8 -81°; C6-C7-C8-O9 -119°; C6-C7-O10-C11 -166°, 0.100
4: C1-O2-C3-O4 0°; O2-C3-C5-C6 177°; C5-C6-C7-C8 -97°; C6-C7-C8-O9 96°; C6-C7-O10-C11 -169°, 0.112
5: C1-O2-C3-O4 -1°; O2-C3-C5-C6 -11°; C5-C6-C7-C8 -130°; C6-C7-C8-O9 27°; C6-C7-O10-C11 -76°, 0.141

**O=C(O)c1nc(C(F)(F)F)c(Oc2cnn[nH]2)s1**

1: O1-C2-O3-H19 180°; O1-C2-C4-N5 -179°; N5-C6-C7-F8 178°; C6-C11-O12-C13 -86°; C11-O12-C13-C14 -5°; hydrogen bond O3-H···N5 2.16 Å, 0.000
2: O1-C2-O3-H19 180°; O1-C2-C4-N5 -180°; N5-C6-C7-F8 -143°; C6-C11-O12-C13 174°; C11-O12-C13-C14 -59°; hydrogen bond O3-H···N5 2.15 Å, 0.012
3: O1-C2-O3-H19 -180°; O1-C2-C4-N5 180°; N5-C6-C7-F8 -12°; C6-C11-O12-C13 -116°; C11-O12-C13-C14 -104°; hydrogen bond O3-H···N5 2.16 Å, 0.025
4: O1-C2-O3-H19 0°; O1-C2-C4-N5 -179°; N5-C6-C7-F8 54°; C6-C11-O12-C13 -80°; C11-O12-C13-C14 -8°, 0.052
5: O1-C2-O3-H19 0°; O1-C2-C4-N5 180°; N5-C6-C7-F8 -153°; C6-C11-O12-C13 -131°; C11-O12-C13-C14 12°, 0.054

**CC(=O)NCC=C=Cc1ccncc1**

1: C1-C2-N4-C5 170°; C2-N4-C5-C6 -84°; N4-C5-C6-C7 7°; C7-C8-C9-C10 -2°, 0.000
2: C1-C2-N4-C5 -176°; C2-N4-C5-C6 76°; N4-C5-C6-C7 118°; C7-C8-C9-C10 -3°, 0.007
3: C1-C2-N4-C5 -175°; C2-N4-C5-C6 76°; N4-C5-C6-C7 117°; C7-C8-C9-C10 -1°, 0.008
4: C1-C2-N4-C5 -178°; C2-N4-C5-C6 78°; N4-C5-C6-C7 119°; C7-C8-C9-C10 175°, 0.008
5: C1-C2-N4-C5 -175°; C2-N4-C5-C6 77°; N4-C5-C6-C7 119°; C7-C8-C9-C10 0°, 0.010

**COc1ccc(-c2cccs2)o1**

1: C1-O2-C3-C4 0°; C5-C6-C7-C8 -180°, 0.000
2: C1-O2-C3-C4 179°; C5-C6-C7-C8 -180°, 0.060

**C(=C/[C@]12CCOC[C@H]1CCCO2)/c1c[nH]nn1**

1: C1-C2-C3-C4 -63°; C2-C1-C13-C14 -22°; C2 on C3 axial; O12 on C3 equatorial; C9 on C8 axial; C2 on C3 equatorial; C4 on C3 axial; C7 on C8 equatorial, 0.000
2: C1-C2-C3-C4 -175°; C2-C1-C13-C14 26°; C2 on C3 axial; O12 on C3 equatorial; C9 on C8 axial; C2 on C3 equatorial; C4 on C3 axial; C7 on C8 equatorial, 0.022
3: C1-C2-C3-C4 79°; C2-C1-C13-C14 156°; C2 on C3 equatorial; O12 on C3 axial; C9 on C8 equatorial; C2 on C3 axial; C4 on C3 equatorial; C7 on C8 axial, 0.040
4: C1-C2-C3-C4 83°; C2-C1-C13-C14 147°; C2 on C3 equatorial; O12 on C3 axial; C9 on C8 equatorial; C2 on C3 axial; C4 on C3 equatorial; C7 on C8 axial, 0.043

**C(=C/[C@]12CCOC[C@@H]1CCCO2)/c1c[nH]nn1**

1: C1-C2-C3-C4 -71°; C2-C1-C13-C14 -7°; C2 on C3 axial; O12 on C3 equatorial; C9 on C8 equatorial; C2 on C3 axial; C4 on C3 equatorial; C7 on C8 equatorial, 0.000
2: C1-C2-C3-C4 -83°; C2-C1-C13-C14 -134°; C2 on C3 axial; O12 on C3 equatorial; C9 on C8 equatorial; C2 on C3 axial; C4 on C3 equatorial; C7 on C8 equatorial, 0.207
3: C1-C2-C3-C4 -71°; C2-C1-C13-C14 -5°, 0.223
4: C1-C2-C3-C4 -69°; C2-C1-C13-C14 -11°, 0.226